# Conformers of CC(=O)/C=C\C(=O)CC(N)=O, calculated (isolated molecules, atoms numbered as in the SMILES, hydrogens last, from a machine-learned potential, ±0.1 kcal/mol)

conformer: shape | ΔE (kcal/mol)
1: C1-C2-C4-C5 -176°; C4-C5-C6-O7 -109°; C5-C6-C8-C9 -142°; C6-C8-C9-N10 -37°; C8-C9-N10-H19 16°; hydrogen bond N10-H···O7 2.02 Å | 0.00
2: C1-C2-C4-C5 -173°; C4-C5-C6-O7 -117°; C5-C6-C8-C9 111°; C6-C8-C9-N10 54°; C8-C9-N10-H19 -174°; hydrogen bond N10-H···O7 2.15 Å | 0.56
3: C1-C2-C4-C5 167°; C4-C5-C6-O7 -94°; C5-C6-C8-C9 -2°; C6-C8-C9-N10 -103°; C8-C9-N10-H19 18° | 1.08
4: C1-C2-C4-C5 163°; C4-C5-C6-O7 -91°; C5-C6-C8-C9 -3°; C6-C8-C9-N10 -101°; C8-C9-N10-H19 19° | 1.08
5: C1-C2-C4-C5 84°; C4-C5-C6-O7 0°; C5-C6-C8-C9 -157°; C6-C8-C9-N10 -31°; C8-C9-N10-H19 175°; hydrogen bond N10-H···O7 1.97 Å | 1.31